Electron affinities of radicals (calculated, isolated molecules, 298.15 K, ±0.02 eV)

| radical | anion | electron affinity (eV) |
| --- | --- | --- |
| OC1CC[N]C1 | OC1CC[N-]C1 | 1.026 |
| [O]N1CCC(O)C1 | [O-]N1CCC(O)C1 | 1.150 |
| OC1CCN([S])C1 | OC1CCN([S-])C1 | 1.505 |
| [O]C1CCNC1 | [O-]C1CCNC1 | 2.004 |
| [O]CC1CCN(Cc2ccccc2)C1 | [O-]CC1CCN(Cc2ccccc2)C1 | 2.066 |
| [O]C1CCN(Cc2ccccc2)C1 | [O-]C1CCN(Cc2ccccc2)C1 | 2.102 |
| [O]C1CCN(S)C1 | [O-]C1CCN(S)C1 | 2.244 |
| [O]CC1CCN(Br)C1 | [O-]CC1CCN(Br)C1 | 2.300 |
| [O]CC1CCN(C(F)(F)F)C1 | [O-]CC1CCN(C(F)(F)F)C1 | 2.319 |
| [O]C1CCN(Br)C1 | [O-]C1CCN(Br)C1 | 2.347 |
| [O]C1CCN(c2ccccc2)C1 | [O-]C1CCN(c2ccccc2)C1 | 2.355 |
| [O]C1CCN(C(F)(F)F)C1 | [O-]C1CCN(C(F)(F)F)C1 | 2.426 |
| [O]C1CCN(O)C1 | [O-]C1CCN(O)C1 | 2.503 |
| O=[N+]([O-])N1CCC([S])C1 | O=[N+]([O-])N1CCC([S-])C1 | 2.793 |